## Bond lengths and angles (calculated, isolated molecules, atoms numbered as in the SMILES, hydrogens last)

### N[C@@H]1C=C1Oc1ccccc1

bond     length (Å)
N1-C2    1.448
C2-C3    1.521
C3=C4    1.299
C4-O5    1.337
O5-C6    1.387
C6:C7    1.389
C7:C8    1.388
C8:C9    1.392
C9:C10   1.389
C10:C11  1.393
C4-C2    1.472
C11:C6   1.388
N1-H12   1.011
N1-H13   1.013
C2-H14   1.088
C3-H15   1.073
C7-H16   1.080
C8-H17   1.081
C9-H18   1.080
C10-H19  1.081
C11-H20  1.081

angle      value (degrees)
N1-C2-C3   123.3
N1-C2-C4   120.6
C3-C2-C4   51.4
C2-C3-C4   62.3
C3-C4-O5   144.7
C3-C4-C2   66.2
O5-C4-C2   149.0
C4-O5-C6   119.3
O5-C6-C7   114.8
O5-C6-C11  123.7
C7-C6-C11  121.5
C6-C7-C8   119.3
C7-C8-C9   120.3
C8-C9-C10  119.5

### NCC1=CC1

bond    length (Å)
N1-C2   1.456
C2-C3   1.481
C3=C4   1.295
C4-C5   1.508
C5-C3   1.506
N1-H6   1.012
N1-H7   1.012
C2-H8   1.091
C2-H9   1.091
C4-H10  1.073
C5-H11  1.086
C5-H12  1.086

angle     value (degrees)
N1-C2-C3  115.6
C2-C3-C4  150.3
C2-C3-C5  145.0
C4-C3-C5  64.6
C3-C4-C5  64.5
C4-C5-C3  50.9

### NCC1=C[C@@H]1C(=O)O

bond    length (Å)
N1-C2   1.458
C2-C3   1.484
C3=C4   1.287
C4-C5   1.510
C5-C6   1.486
C6=O7   1.206
C6-O8   1.350
C5-C3   1.512
N1-H9   1.012
N1-H10  1.013
C2-H11  1.090
C2-H12  1.089
C4-H13  1.072
C5-H14  1.084
O8-H15  0.965

angle     value (degrees)
N1-C2-C3  113.7
C2-C3-C4  154.4
C2-C3-C5  140.3
C4-C3-C5  64.7
C3-C4-C5  64.9
C4-C5-C6  117.6
C4-C5-C3  50.4
C6-C5-C3  117.2
C5-C6-O7  125.8
C5-C6-O8  111.8
O7-C6-O8  122.4